Calculated reaction thermochemistry (gas phase, 298.15 K, ±0.03 eV):

| reaction | type | reaction enthalpy (eV) | Gibbs energy of reaction (eV) |
| --- | --- | --- | --- |
| CCCc1cccc(OC)n1 → COc1cccc(C2CC2)n1 + hydrogen ([H][H]) | reverse of the opening of the three-membered ring with hydrogen | 1.486 | 1.149 |
| COc1ccc(Cl)c(C2CC2)n1 + hydrogen chloride (Cl) → COc1cccc(C2CC2)n1 + chlorine (ClCl) | reverse of the chlorination of the aromatic ring | 1.210 | 1.188 |
| COc1cccc(C2(Cl)CC2)n1 + hydrogen chloride (Cl) → COc1cccc(C2CC2)n1 + chlorine (ClCl) | reverse of the chlorination of a saturated carbon | 1.097 | 1.066 |
| COc1cccc(C(C)C)n1 → COc1cccc(C2CC2)n1 + hydrogen ([H][H]) | reverse of the opening of the three-membered ring with hydrogen | 1.546 | 1.205 |